Effects of one substituent (computed, gas phase, 298.15 K, machine-learned potential, ±0.02 eV)

Bond dissociation enthalpy:

| substituent | molecule | product | bond dissociation enthalpy (eV) |
| --- | --- | --- | --- |
| formyl | NC(C=O)C(=O)OCC=O | N[CH]C=O + O=[C]OCC=O | 3.002 |
| vinyl | C=CC(N)C(=O)OCC=O | C=C[CH]N + O=[C]OCC=O | 3.129 |
| ethynyl | C#CC(N)C(=O)OCC=O | C#C[CH]N + O=[C]OCC=O | 3.215 |
| nitro | NC(C(=O)OCC=O)[N+](=O)[O-] | N[CH][N+](=O)[O-] + O=[C]OCC=O | 3.251 |
| trifluoromethyl | NC(C(=O)OCC=O)C(F)(F)F | N[CH]C(F)(F)F + O=[C]OCC=O | 3.617 |
| mercapto | NC(S)C(=O)OCC=O | N[CH]S + O=[C]OCC=O | 3.643 |
| methylthio | CSC(N)C(=O)OCC=O | CS[CH]N + O=[C]OCC=O | 3.708 |
| amino | NC(N)C(=O)OCC=O | N[CH]N + O=[C]OCC=O | 3.767 |
| dimethylamino | CN(C)C(N)C(=O)OCC=O | CN(C)[CH]N + O=[C]OCC=O | 3.787 |
| cyclopropyl | NC(C(=O)OCC=O)C1CC1 | N[CH]C1CC1 + O=[C]OCC=O | 3.787 |
| aminomethyl | NCC(N)C(=O)OCC=O | N[CH]CN + O=[C]OCC=O | 3.799 |
| methoxy | COC(N)C(=O)OCC=O | CO[CH]N + O=[C]OCC=O | 3.827 |
| tert-butyl | CC(C)(C)C(N)C(=O)OCC=O | CC(C)(C)[CH]N + O=[C]OCC=O | 3.831 |
| methyl | CC(N)C(=O)OCC=O | C[CH]N + O=[C]OCC=O | 3.841 |
| H | NCC(=O)OCC=O | [CH2]N + O=[C]OCC=O | 3.846 |
| ethyl | CCC(N)C(=O)OCC=O | CC[CH]N + O=[C]OCC=O | 3.870 |
| hydroxy | NC(O)C(=O)OCC=O | N[CH]O + O=[C]OCC=O | 3.880 |
| hydroxymethyl | NC(CO)C(=O)OCC=O | N[CH]CO + O=[C]OCC=O | 3.888 |
| bromo | NC(Br)C(=O)OCC=O | N[CH]Br + O=[C]OCC=O | 3.907 |
| fluoro | NC(F)C(=O)OCC=O | N[CH]F + O=[C]OCC=O | 3.949 |

Deprotonation enthalpy:

| substituent | molecule | product | deprotonation enthalpy (eV) |
| --- | --- | --- | --- |
| azidocarbonyl | COCC(=O)CC(=O)N=[N+]=[N-] | COCC(=O)[CH-]C(=O)N=[N+]=[N-] | 14.302 |
| carboxy | COCC(=O)CC(=O)O | COCC(=O)[CH-]C(=O)O | 14.315 |
| carbamoyl | COCC(=O)CC(N)=O | COCC(=O)[CH-]C(N)=O | 14.624 |
| methylsulfonyl | COCC(=O)CS(C)(=O)=O | COCC(=O)[CH-]S(C)(=O)=O | 14.674 |
| methoxycarbonyl | COCC(=O)CC(=O)OC | COCC(=O)[CH-]C(=O)OC | 14.779 |
| dimethylphosphoryl | COCC(=O)CP(C)(C)=O | COCC(=O)[CH-]P(C)(C)=O | 14.831 |
| phenyl | COCC(=O)Cc1ccccc1 | COCC(=O)[CH-]c1ccccc1 | 15.065 |
| acetamido | COCC(=O)CNC(C)=O | COCC(=O)[CH-]NC(C)=O | 15.189 |
| bromo | COCC(=O)CBr | COCC(=O)[CH-]Br | 15.370 |
| hydroxy | COCC(=O)CO | COCC(=O)[CH-]O | 15.509 |
| benzyl | COCC(=O)CCc1ccccc1 | COCC(=O)[CH-]Cc1ccccc1 | 15.511 |
| fluoro | COCC(=O)CF | COCC(=O)[CH-]F | 15.588 |
| acetoxy | COCC(=O)COC(C)=O | COCC(=O)[CH-]OC(C)=O | 15.589 |
| methoxy | COCC(=O)COC | CO[CH-]C(=O)COC | 15.614 |
| amino | COCC(=O)CN | COCC(=O)[CH-]N | 15.656 |
| cyclopropyl | COCC(=O)CC1CC1 | COCC(=O)[CH-]C1CC1 | 15.663 |
| dimethylamino | COCC(=O)CN(C)C | COCC(=O)[CH-]N(C)C | 15.663 |
| aminomethyl | COCC(=O)CCN | COCC(=O)[CH-]CN | 15.669 |
| isopropyl | COCC(=O)CC(C)C | COCC(=O)[CH-]C(C)C | 15.696 |
| methyl | CCC(=O)COC | C[CH-]C(=O)COC | 15.824 |

Proton affinity:

| substituent | molecule | product | proton affinity (eV) |
| --- | --- | --- | --- |
| cyano | N#CCC(=O)CC(O)Cl | N#CCC(=[OH+])CC(O)Cl | 8.100 |
| 4-nitrophenyl | O=C(Cc1ccc([N+](=O)[O-])cc1)CC(O)Cl | O=[N+]([O-])c1ccc(CC(=[OH+])CC(O)Cl)cc1 | 8.545 |
| H | CC(=O)CC(O)Cl | CC(=[OH+])CC(O)Cl | 8.672 |
| 4-methoxyphenyl | COc1ccc(CC(=O)CC(O)Cl)cc1 | COc1ccc(CC(=[OH+])CC(O)Cl)cc1 | 8.998 |
| methoxymethyl | COCCC(=O)CC(O)Cl | COCCC(=[OH+])CC(O)Cl | 9.087 |
| 2-hydroxyethyl | O=C(CCCO)CC(O)Cl | OCCCC(=[OH+])CC(O)Cl | 9.193 |